Vibrations, calculated (isolated molecules, harmonic):

**NC[C@H]1NCO[C@@H]2OCSCC[C@H]21, C8H16N2O2S**

Frequencies (harmonic, cm-1): 62, 80, 96, 120, 183, 237, 241, 260, 280, 289, 318, 371, 410, 434, 479, 496, 508, 610, 632, 674, 716, 730, 780, 809, 850, 888, 908, 944, 961, 969, 994, 996, 1053, 1062, 1078, 1092, 1101, 1131, 1148, 1176, 1189, 1222, 1231, 1241, 1277, 1302, 1309, 1318, 1335, 1341, 1354, 1367, 1374, 1396, 1410, 1422, 1438, 1445, 1467, 1492, 1502, 1512, 1513, 1536, 1660, 2986, 3004, 3031, 3038, 3054, 3060, 3067, 3076, 3081, 3086, 3133, 3136, 3142, 3507, 3531, 3597
Zero-point energy: 159.2 kcal/mol
Entropy at 298.15 K (vibrations below 60 cm^-1 counted as 60): 456.7 J/(mol K)
Rotational constants (GHz): 1.299, 0.500, 0.421

**NC[C@H]1Nc2ncncc2[C@H]1NO, C7H11N5O**

Frequencies (harmonic, cm-1): 61, 100, 132, 151, 204, 240, 276, 294, 317, 336, 360, 377, 450, 475, 492, 541, 596, 648, 681, 766, 797, 808, 860, 890, 916, 923, 956, 975, 1007, 1020, 1061, 1085, 1110, 1137, 1179, 1194, 1229, 1241, 1267, 1291, 1312, 1318, 1342, 1350, 1381, 1397, 1417, 1432, 1453, 1512, 1524, 1531, 1636, 1655, 1661, 2980, 3055, 3088, 3103, 3186, 3189, 3454, 3502, 3588, 3620, 3838
Zero-point energy: 124.3 kcal/mol
Entropy at 298.15 K (vibrations below 60 cm^-1 counted as 60): 433.6 J/(mol K)
Rotational constants (GHz): 1.440, 0.659, 0.542

**NC[C@H]1Nc2ncncc2[C@@H]1NO, C7H11N5O**

Frequencies (harmonic, cm-1): 52, 89, 120, 147, 160, 193, 253, 272, 305, 328, 343, 411, 450, 496, 544, 581, 591, 610, 684, 740, 804, 838, 859, 898, 924, 942, 958, 1004, 1006, 1013, 1051, 1094, 1116, 1122, 1147, 1190, 1212, 1229, 1257, 1296, 1313, 1324, 1347, 1348, 1378, 1387, 1413, 1433, 1455, 1494, 1507, 1518, 1628, 1657, 1663, 2998, 3062, 3077, 3083, 3178, 3187, 3458, 3510, 3599, 3601, 3836
Zero-point energy: 124.1 kcal/mol
Entropy at 298.15 K (vibrations below 60 cm^-1 counted as 60): 441.3 J/(mol K)
Rotational constants (GHz): 1.129, 0.673, 0.479

**NC[C@H]1O[C@@H](C(=O)c2ccccc2)CCS1, C12H15NO2S**

Frequencies (harmonic, cm-1): 26, 42, 62, 91, 109, 131, 178, 192, 235, 251, 254, 284, 328, 340, 407, 412, 421, 445, 497, 540, 621, 629, 647, 695, 703, 715, 741, 763, 805, 853, 867, 881, 899, 919, 955, 966, 1001, 1014, 1017, 1023, 1046, 1048, 1063, 1101, 1106, 1128, 1154, 1175, 1177, 1202, 1217, 1236, 1283, 1310, 1312, 1321, 1332, 1336, 1356, 1387, 1390, 1398, 1409, 1473, 1479, 1482, 1484, 1529, 1627, 1647, 1674, 1732, 2992, 3007, 3044, 3046, 3056, 3101, 3105, 3117, 3183, 3194, 3204, 3213, 3224, 3501, 3585
Zero-point energy: 160.3 kcal/mol
Entropy at 298.15 K (vibrations below 60 cm^-1 counted as 60): 510.6 J/(mol K)
Rotational constants (GHz): 0.783, 0.320, 0.266